**Conformers (calculated, isolated molecules, atoms numbered as in the SMILES, hydrogens last, from a machine-learned potential, ±0.4 kJ/mol)**

**O[C@H](/C=C/c1ccc(F)cc1)Oc1ccccc1**

conformer	shape	energy above the lowest (kJ/mol)
1	H19-O1-C2-C3 54°; O1-C2-C3-C4 -127°; C3-C4-C5-C6 -6°; O1-C2-O12-C13 -75°; C2-O12-C13-C14 -165°	0.0
2	H19-O1-C2-C3 57°; O1-C2-C3-C4 18°; C3-C4-C5-C6 15°; O1-C2-O12-C13 -74°; C2-O12-C13-C14 -168°	0.3
3	H19-O1-C2-C3 54°; O1-C2-C3-C4 103°; C3-C4-C5-C6 -18°; O1-C2-O12-C13 -73°; C2-O12-C13-C14 10°	3.7
4	H19-O1-C2-C3 53°; O1-C2-C3-C4 -119°; C3-C4-C5-C6 -14°; O1-C2-O12-C13 -151°; C2-O12-C13-C14 165°	6.6

**O[C@H](/C=C\c1ccc(F)cc1)Oc1ccccc1**

conformer	shape	energy above the lowest (kJ/mol)
1	H19-O1-C2-C3 49°; O1-C2-C3-C4 92°; C3-C4-C5-C6 146°; O1-C2-O12-C13 -75°; C2-O12-C13-C14 -165°	0.0
2	H19-O1-C2-C3 59°; O1-C2-C3-C4 140°; C3-C4-C5-C6 36°; O1-C2-O12-C13 -76°; C2-O12-C13-C14 14°	1.2
3	H19-O1-C2-C3 60°; O1-C2-C3-C4 -165°; C3-C4-C5-C6 -36°; O1-C2-O12-C13 -81°; C2-O12-C13-C14 -161°	7.3
4	H19-O1-C2-C3 -171°; O1-C2-C3-C4 145°; C3-C4-C5-C6 -140°; O1-C2-O12-C13 -67°; C2-O12-C13-C14 -60°	8.2
5	H19-O1-C2-C3 50°; O1-C2-C3-C4 -40°; C3-C4-C5-C6 -45°; O1-C2-O12-C13 -74°; C2-O12-C13-C14 -164°	8.6

**CCc1cccc(C(C)C)c1N**

conformer	shape	energy above the lowest (kJ/mol)
1	C1-C2-C3-C4 -103°; C6-C7-C8-C9 -97°; C7-C11-N12-H28 -160°	0.0
2	C1-C2-C3-C4 3°; C6-C7-C8-C9 -104°; C7-C11-N12-H28 154°	0.7
3	C1-C2-C3-C4 -97°; C6-C7-C8-C9 -26°; C7-C11-N12-H28 158°	0.8
4	C1-C2-C3-C4 103°; C6-C7-C8-C9 -65°; C7-C11-N12-H28 159°	4.1
5	C1-C2-C3-C4 -103°; C6-C7-C8-C9 -111°; C7-C11-N12-H28 -29°	7.4

**C=C/C=C/[C@H](F)OC=C**

conformer	shape	energy above the lowest (kJ/mol)
1	C1-C2-C3-C4 180°; C3-C4-C5-F6 -115°; C4-C5-O7-C8 -168°; C5-O7-C8-C9 -11°	0.0
2	C1-C2-C3-C4 179°; C3-C4-C5-F6 130°; C4-C5-O7-C8 -167°; C5-O7-C8-C9 -13°	1.7
3	C1-C2-C3-C4 179°; C3-C4-C5-F6 -115°; C4-C5-O7-C8 -171°; C5-O7-C8-C9 -177°	2.7
4	C1-C2-C3-C4 180°; C3-C4-C5-F6 -8°; C4-C5-O7-C8 -168°; C5-O7-C8-C9 -173°	4.2
5	C1-C2-C3-C4 180°; C3-C4-C5-F6 -8°; C4-C5-O7-C8 56°; C5-O7-C8-C9 -171°	5.6

**C#CN1C[C@H](/C=C/F)[C@@H](OC)[C@](NN)(SC)[C@H]1Oc1ncc[nH]1**

conformer	shape	energy above the lowest (kJ/mol)
1	C4-C5-C6-C7 129°; C5-C9-O10-C11 -117°; C9-C12-N13-N14 -167°; C12-N13-N14-H35 19°; C9-C12-S15-C16 80°; hydrogen bond N13-H···O10 2.29 Å	0.0
2	C4-C5-C6-C7 129°; C5-C9-O10-C11 -116°; C9-C12-N13-N14 -59°; C12-N13-N14-H35 -88°; C9-C12-S15-C16 174°; hydrogen bond N14-H···O10 2.03 Å	8.2
3	C4-C5-C6-C7 -116°; C5-C9-O10-C11 45°; C9-C12-N13-N14 -178°; C12-N13-N14-H35 80°; C9-C12-S15-C16 71°	13.0
4	C4-C5-C6-C7 4°; C5-C9-O10-C11 -114°; C9-C12-N13-N14 175°; C12-N13-N14-H35 13°; C9-C12-S15-C16 171°	16.3
5	C4-C5-C6-C7 -15°; C5-C9-O10-C11 -129°; C9-C12-N13-N14 -166°; C12-N13-N14-H35 -79°; C9-C12-S15-C16 -67°; hydrogen bond N13-H···O10 2.26 Å	22.1

**C#CN1C[C@H](/C=C/F)[C@@H](OC)[C@@](NN)(SC)[C@H]1Oc1ncc[nH]1**

conformer	shape	energy above the lowest (kJ/mol)
1	C4-C5-C6-C7 120°; C5-C9-O10-C11 -144°; C9-C12-N13-N14 -65°; C12-N13-N14-H35 -90°; C9-C12-S15-C16 -69°	0.0
2	C4-C5-C6-C7 123°; C5-C9-O10-C11 -144°; C9-C12-N13-N14 -61°; C12-N13-N14-H35 146°; C9-C12-S15-C16 100°; hydrogen bond N14-H···N20 2.16 Å	4.3
3	C4-C5-C6-C7 -3°; C5-C9-O10-C11 -109°; C9-C12-N13-N14 173°; C12-N13-N14-H35 89°; C9-C12-S15-C16 -76°	5.1
4	C4-C5-C6-C7 -115°; C5-C9-O10-C11 -150°; C9-C12-N13-N14 -66°; C12-N13-N14-H35 152°; C9-C12-S15-C16 -68°	6.1
5	C4-C5-C6-C7 125°; C5-C9-O10-C11 -101°; C9-C12-N13-N14 179°; C12-N13-N14-H35 160°; C9-C12-S15-C16 -72°	21.5